## Computed proton affinities (gas phase, 298.15 K, machine-learned potential, ±2 kJ/mol)

### Fc1ccc(Cc2ccccc2)nn1

ion formed                atom  proton affinity (kJ/mol)
Fc1ccc(Cc2ccccc2)[nH+]n1  N     933.2
Fc1ccc(Cc2ccccc2)n[nH+]1  N     901.7

### OCc1ccc(Cc2ccccc2)nc1

ion formed                  atom  proton affinity (kJ/mol)
OCc1ccc(Cc2ccccc2)[nH+]c1   N     984.7
[OH2+]Cc1ccc(Cc2ccccc2)nc1  O     792.0